## Calculated isomers (gas phase, 298.15 K, ±0.03 eV)

### C14H24N4O2SSi

isomer: relative enthalpy (eV)
C[Si](C)(C)[C@]1(NC(=O)c2nc(S)no2)C[C@H]2CCCN[C@H]2C1: 0.000
C[C@H]1C[C@]2(S(=O)(=O)Nc3ccnnn3)C[C@@H]([Si](C)(C)C)C[C@H]12: 1.396

### C11H9FO

COc1ccc2cccc(F)c2c1: 0.000
Cc1ccc(-c2ccc(F)o2)cc1: 0.424
FCc1cccc(-c2ccco2)c1: 0.475
FCc1ccc(-c2ccco2)cc1: 0.481
Fc1ccc(Cc2ccccc2)o1: 0.618
Fc1cocc1Cc1ccccc1: 0.887
Fc1ccc2cc(C3CC3)oc2c1: 0.938
Fc1cc2ccc(C3CC3)cc2o1: 1.107